## Computed proton affinities (gas phase, 298.15 K, ±0.5 kcal/mol)

### CC(=O)NC(C)=C=O

ion formed: atom | proton affinity (kcal/mol)
CC(=[OH+])NC(C)=C=O: O | 208.9

### CC(=O)NCC(=C=O)S(C)(=O)=O

CC(=[OH+])NCC(=C=O)S(C)(=O)=O: O | 213.3

### CC(=O)NCC(=C=O)[N+](=O)[O-]

CC(=[OH+])NCC(=C=O)[N+](=O)[O-]: O | 208.0

### CC(=O)NCC(Cl)=C=O

CC(=[OH+])NCC(Cl)=C=O: O | 209.0

### CC(=O)NCC(S)=C=O

CC(=[OH+])NCC(S)=C=O: O | 210.2

### CC(=O)OC(=C=O)CC(N)=O

CC(=O)OC(=C=O)CC(N)=[OH+]: O | 217.1

### CC(=O)OC(=C=O)CO

CC(=[OH+])OC(=C=O)CO: O | 203.1
CC(=O)[OH+]C(=C=O)CO: O | 178.0

### CC(=O)OC(C)=C=O

CC(=[OH+])OC(C)=C=O: O | 192.3